Computed bonds broken and formed (gas phase, 298.15 K, bond dissociation enthalpies in kcal/mol, machine-learned potential, ±0.5 kcal/mol):

O=C(O)CNC(=O)CCl + F → FCCl + O=CNCC(=O)O; broken C-C in O=C(O)CNC(=O)CCl 86.1, F-H in F 136.3; formed C-F in FCCl 109.7, C-H in O=CNCC(=O)O 95.0; ΔH 222.4 - 204.7 = 17.7 kcal/mol